Reaction energies, calculated (isolated molecules, 298.15 K, machine-learned potential, ±0.03 eV):

reaction	reaction enthalpy (eV)	ΔG (eV)
COc1cccc(NN)c1 + O[N+](=O)[O-] = COc1ccc([N+](=O)[O-])c(NN)c1 + O	-1.448	-1.394
COc1cccc(NN)c1 + ClCl = COc1cc(NN)ccc1Cl + Cl	-1.150	-1.136
COc1cccc(NN)c1 + ClCl = COc1cccc(NN)c1Cl + Cl	-1.215	-1.187
COc1cccc(NN)c1 + ClCl = NNc1cccc(OCCl)c1 + Cl	-1.310	-1.277